## Acidities of N#Cc1nc(N)cs1, computed (isolated molecules, 298.15 K, from a machine-learned potential, ±1.9 kJ/mol)

ion formed,atom,deprotonation enthalpy (kJ/mol)
N#Cc1nc([NH-])cs1,N,1478.0